Computed positions (Å), a relaxed molecule. Atoms in the order of the SMILES, hydrogens last

# CCCC(=C=O)NC(C)=O

atom x y z
C1 1.255 1.820 -1.456
C2 -0.231 1.515 -1.553
C3 -0.519 0.016 -1.680
C4 -0.046 -0.788 -0.506
C5 0.933 -1.680 -0.635
O6 1.775 -2.375 -1.050
N7 -0.627 -0.548 0.757
C8 -0.169 -1.247 1.812
C9 -0.795 -1.003 3.153
O10 0.741 -2.050 1.624
H11 1.694 1.344 -0.581
H12 1.432 2.892 -1.384
H13 1.784 1.449 -2.334
H14 -0.747 1.916 -0.676
H15 -0.663 2.021 -2.418
H16 -1.594 -0.143 -1.819
H17 -0.031 -0.371 -2.576
H18 -1.384 0.104 0.838
H19 -1.597 -0.269 3.112
H20 -1.186 -1.944 3.532
H21 -0.026 -0.660 3.841

Bonds of each atom but hydrogen, with their lengths:
C1: C2 1.520, H11 1.089, H12 1.089, H13 1.090
C2: C1 1.520, C3 1.532, H14 1.094, H15 1.091
C3: C2 1.532, C4 1.499, H16 1.096, H17 1.091
C4: C3 1.499, C5 1.331, N7 1.411
C5: C4 1.331, O6 1.168
O6: C5 1.168
N7: C4 1.411, C8 1.346, H18 1.002
C8: N7 1.346, C9 1.500, O10 1.228
C9: C8 1.500, H19 1.088, H20 1.087, H21 1.087
O10: C8 1.228